Calculated heats of reaction (gas phase, 298.15 K, machine-learned potential, ±4 kJ/mol)

{"reaction": "O=[N+]([O-])c1cc(S)cnc1C(Cl)CO + O (water) ⇌ OCC(Cl)c1ccc(S)cn1 + O[N+](=O)[O-] (nitric acid)", "type": "reverse of the nitration of the aromatic ring with nitric acid", "delta_h_kj_per_mol": 93, "gibbs_energy_of_reaction_kj_per_mol": 86, "log10_k": -15.2}
{"reaction": "OCC(Cl)(Cl)c1ccc(S)cn1 + Cl (hydrogen chloride) ⇌ OCC(Cl)c1ccc(S)cn1 + ClCl (chlorine)", "type": "reverse of the chlorination of a saturated carbon", "delta_h_kj_per_mol": 111, "gibbs_energy_of_reaction_kj_per_mol": 107, "log10_k": -18.7}
{"reaction": "OC(Cl)C(Cl)c1ccc(S)cn1 + Cl (hydrogen chloride) ⇌ OCC(Cl)c1ccc(S)cn1 + ClCl (chlorine)", "type": "reverse of the chlorination of a saturated carbon", "delta_h_kj_per_mol": 139, "gibbs_energy_of_reaction_kj_per_mol": 136, "log10_k": -23.9}
{"reaction": "OC=Cc1ccc(S)cn1 + Cl (hydrogen chloride) ⇌ OCC(Cl)c1ccc(S)cn1", "type": "reverse of the loss of hydrogen chloride", "delta_h_kj_per_mol": -7, "gibbs_energy_of_reaction_kj_per_mol": 38, "log10_k": -6.6}
{"reaction": "CC(=O)NCC(=O)Nc1cc(N(C)C)ccc1[N+](=O)[O-] + O (water) ⇌ CC(=O)NCC(=O)Nc1cccc(N(C)C)c1 + O[N+](=O)[O-] (nitric acid)", "type": "reverse of the nitration of the aromatic ring with nitric acid", "delta_h_kj_per_mol": 137, "gibbs_energy_of_reaction_kj_per_mol": 133, "log10_k": -23.2}
{"reaction": "CC(=O)NCC(=O)Nc1cc(Cl)cc(N(C)C)c1 + Cl (hydrogen chloride) ⇌ CC(=O)NCC(=O)Nc1cccc(N(C)C)c1 + ClCl (chlorine)", "type": "reverse of the chlorination of the aromatic ring", "delta_h_kj_per_mol": 126, "gibbs_energy_of_reaction_kj_per_mol": 123, "log10_k": -21.6}
{"reaction": "CC(=O)NCC(=O)Nc1cccc(N(C)C)c1Cl + Cl (hydrogen chloride) ⇌ CC(=O)NCC(=O)Nc1cccc(N(C)C)c1 + ClCl (chlorine)", "type": "reverse of the chlorination of the aromatic ring", "delta_h_kj_per_mol": 109, "gibbs_energy_of_reaction_kj_per_mol": 103, "log10_k": -18.1}
{"reaction": "CC(=O)Nc1cccc(N(C)C)c1 + CNC(C)=O (N-methylacetamide) ⇌ CC(=O)NCC(=O)Nc1cccc(N(C)C)c1 + C (methane)", "type": "reverse of the exchange of groups with methane", "delta_h_kj_per_mol": -28, "gibbs_energy_of_reaction_kj_per_mol": -8, "log10_k": 1.4}